Calculated bonds broken and formed (gas phase, 298.15 K, bond dissociation enthalpies in kJ/mol, ±2 kJ/mol)

C=C(C)C=CCl + O → C=C(O)C=CCl + C: ΔH 20 kJ/mol
  broken: C-C in C=C(C)C=CCl 383, O-H in O 496
  formed: C-O in C=C(O)C=CCl 421, C-H in C 438

N=CC[SiH3] + OO → ON=CC[SiH3] + O: ΔH -169 kJ/mol
  broken: N-H in N=CC[SiH3] 379, O-O in OO 210
  formed: N-O in ON=CC[SiH3] 262, H-O in O 496

C#CCC=CCC=O + BrBr → O=CCC=CBr + C#CCBr: ΔH -10 kJ/mol
  broken: C-C in C#CCC=CCC=O 375, Br-Br in BrBr 192
  formed: C-Br in O=CCC=CBr 340, C-Br in C#CCBr 237

NC(=O)CC(O)C(O)F + Cl → OC(F)C(O)Cl + CC(N)=O: ΔH 40 kJ/mol
  broken: C-C in NC(=O)CC(O)C(O)F 365, Cl-H in Cl 431
  formed: C-Cl in OC(F)C(O)Cl 344, C-H in CC(N)=O 412